Enthalpies of isomers, calculated (gas phase, 298.15 K):

**C12H21N3O2 (±0.3 kcal/mol)**

| isomer | ΔH relative to the lowest isomer listed (kcal/mol) |
| --- | --- |
| C=C[C@@H]1N[C@H](CCO)[C@H](C(=O)N2CCCC2)N1 | 3.8 |
| C=C[C@H]1N[C@@H](CCO)[C@H](C(=O)N2CCCC2)N1 | 3.6 |
| C=C[C@@H]1N[C@@H](CCO)[C@@H](C(=O)N2CCCC2)N1 | 1.0 |
| C=C[C@@H]1N[C@@H](CCO)[C@H](C(=O)N2CCCC2)N1 | 0.0 |

**C5H8OS (±0.17 kcal/mol)**

| isomer | ΔH relative to the lowest isomer listed (kcal/mol) |
| --- | --- |
| C=C(C)[C@@H]1O[C@H]1S | 0.7 |
| C=C(C)[C@@H]1O[C@@H]1S | 0.0 |

**C11H15NO2 (±0.6 kcal/mol)**

| isomer | ΔH relative to the lowest isomer listed (kcal/mol) |
| --- | --- |
| COc1ccc([C@@H]2C[N@@]2CCO)cc1 | 46.5 |
| COc1cccc(C(=O)CN(C)C)c1 | 28.3 |
| COC(=O)CCc1cccc(CN)c1 | 0.0 |

**C17H20N2O3 (±0.9 kcal/mol)**

| isomer | ΔH relative to the lowest isomer listed (kcal/mol) |
| --- | --- |
| O=C(O[C@@H]1[C@@H](O)CN[C@@H]1C#CN1CCCC1)c1ccccc1 | 4.3 |
| C=C[C@@H]1C[C@@H]([C@@H](O)c2cccc(Cc3nnc(O)o3)c2)[C@@H]1C | 0.0 |

**C9H14N2O (±0.2 kcal/mol)**

| isomer | ΔH relative to the lowest isomer listed (kcal/mol) |
| --- | --- |
| CO/C(CC1CC1)=N\CCC#N | 4.1 |
| CO/C(CC1CC1)=N/CCC#N | 0.0 |

**C15H9N5O2 (±0.9 kcal/mol)**

| isomer | ΔH relative to the lowest isomer listed (kcal/mol) |
| --- | --- |
| C#Cc1nc(/N=N/c2ccc3ccncc3c2C(C)=O)no1 | 105.1 |
| O=C(Oc1ccc(C#Cn2cnnn2)nc1)c1ccccc1 | 83.8 |
| O=C(Nc1ccccc1C#Cc1cnncn1)c1ncco1 | 65.3 |
| O=C(Oc1cnc2cc[nH]c2c1)c1nnnc2ccccc12 | 43.4 |
| N#Cc1nnc(OC(=O)[C@@H]2Cc3ccc4cccnc4c32)[nH]1 | 37.0 |
| O=C(Oc1ccc2ncccc2c1)n1cnc2cnncc21 | 17.5 |
| O=C(Nc1cocn1)c1cccc2nc3ccncc3nc12 | 0.0 |